**Geometry, calculated (gas phase, Å, at the energy minimum)**

13
C5H6O2
O 0.1889 -2.2622 -1.1748
C 0.4710 0.3956 1.1443
H 0.8063 -0.0550 2.0614
C 0.0406 1.8496 -0.4855
C -0.5486 -1.6521 -0.1253
H 1.0247 2.5777 1.3065
H 0.0619 -1.7323 -1.9646
C -0.1454 -0.2462 0.1217
O -0.4197 0.6335 -0.8866
C 0.5894 1.7681 0.7490
H -0.0966 2.6568 -1.1804
H -0.3520 -2.2358 0.7699
H -1.6206 -1.6977 -0.3356

Structure: OCc1ccco1

25
C9H11NO3Si
C 1.1688 1.2751 1.3933
N -0.2418 3.0834 2.2734
O -1.1838 3.8372 2.0807
H -2.7591 -2.1478 -0.2408
H -1.4605 2.8457 -0.0713
C -0.3098 1.2539 -0.9699
C -0.6433 2.1501 0.0345
H 2.0290 -1.0850 -1.7371
H 2.3201 -0.2926 0.5038
H -1.2878 -0.8005 1.1136
H 0.9996 -0.1912 -2.8742
Si -1.5019 -2.1356 0.5256
H 0.8581 -2.5690 -0.0491
H -0.8838 1.2388 -1.8870
C 0.7546 0.3635 -0.8103
H -1.5628 -3.1366 1.6075
O 0.4350 3.0570 3.2908
C 1.0408 -0.6475 -1.8876
C -0.0727 -2.6063 -0.6167
C 1.4887 0.3875 0.3745
H -0.2603 -3.6358 -0.9253
H 1.7251 1.3078 2.3166
O -0.7549 -1.9307 -2.7901
C -0.0007 -1.7607 -1.8580
C 0.1033 2.1394 1.2030

Structure: O=C(C[SiH3])Cc1ccc([N+](=O)[O-])cc1

16
C6H9N
C 0.1752 1.2944 1.2326
C -0.0595 1.2415 -0.2934
C 2.1111 -1.4815 -1.6397
H -0.4158 -0.7300 2.0845
C -0.4258 -1.2336 -1.1493
H 0.8879 1.1807 -0.8283
H 1.0732 -0.6944 1.1139
C -0.6592 -0.1665 -0.0970
N 0.9624 -1.3917 -1.4388
H -0.6857 2.0039 -0.7506
H -0.8075 -2.1966 -0.8118
H -1.7353 -0.0995 0.0710
H 1.0946 1.7529 1.5860
C 0.0885 -0.2481 1.2503
H -0.6715 1.7435 1.7489
H -0.9325 -0.9748 -2.0785

Structure: [C-]#[N+]CC1CCC1

32
C10H19NO2
H 2.7501 -0.7633 -0.0017
O -3.3561 1.4474 2.4952
C -2.5260 0.3853 2.8863
H -0.8035 -1.8934 -0.7207
C 1.9124 1.1560 -1.8462
H -3.1538 -0.4981 2.9650
H 0.2031 -1.7456 -2.5818
O -0.5644 2.0788 2.5046
C 0.5410 0.9011 0.7465
C -0.5156 -1.2155 0.0821
H 0.2012 -1.7406 0.7178
C -0.5429 1.0863 1.7845
C 0.6645 -0.7746 -2.7588
N -1.4775 0.1044 1.9243
C 1.2553 -0.1761 -1.4810
H 1.3850 0.4305 1.2585
H 0.8538 1.9035 0.4670
H -2.1292 -1.7837 1.3847
C 2.3246 -1.1242 -0.9384
H 2.6079 1.0131 -2.6738
H -0.6619 0.6198 -0.9911
H -2.8023 2.2338 2.5539
H 1.4484 -0.9156 -3.5038
H -2.0539 0.5951 3.8445
H -2.5454 -0.5176 0.2317
H -0.0892 -0.1110 -3.1857
C 0.1190 0.0618 -0.4579
H 1.9283 -2.1257 -0.7708
H 1.1662 1.8898 -2.1567
C -1.7533 -0.8872 0.8913
H 3.1402 -1.2082 -1.6576
H 2.4742 1.5739 -1.0119

Structure: CC(C)(C)[C@H]1CCN(CO)C(=O)C1

36
C15H13BN4O2S
H -1.3797 -5.1575 0.1813
C -1.5491 -0.6306 0.0406
C -2.3285 -0.8318 -2.6247
H 4.2817 0.8929 -3.4088
H -1.8033 1.4867 -0.2044
O -1.3255 -3.2513 1.6293
C 1.3342 0.3862 -0.1221
N 0.8851 2.3261 1.2523
H -0.8455 -1.6428 4.0278
C -1.8592 0.5201 -0.6874
O -1.4775 -4.4096 -0.4113
C -1.1020 -0.6060 4.2290
C -1.6734 -1.9051 -0.5375
C 1.7272 3.0235 0.5275
C 0.6873 1.0225 0.9109
C 3.3587 3.2053 -1.3591
B -1.4708 -3.2321 0.2777
H 1.1513 -0.6521 -0.3586
H -2.0987 -0.3874 3.8572
H -2.6245 -0.9126 -3.6608
C -0.2548 0.2632 1.7900
H 1.8685 4.0630 0.8025
S 0.0927 0.5092 3.4843
C 3.7400 1.3350 -2.5835
H -1.3508 -2.3385 1.9587
C -2.2483 0.4169 -2.0152
C -2.0484 -1.9728 -1.8849
H 3.5518 4.2531 -1.1550
C 2.2477 1.1295 -0.8939
H -1.0521 -0.4220 5.2993
C 2.4414 2.4823 -0.5645
N 2.9193 0.5521 -1.9291
H -2.4900 1.3119 -2.5715
N -1.1788 -0.5342 1.4061
H -2.1311 -2.9481 -2.3448
N 4.0050 2.6547 -2.3572

Structure: CS/C(=N/c1ccccc1B(O)O)c1cc2ncncc2cn1

18
C7H7NO3
N -0.5384 1.8649 -1.5001
C 1.8984 -0.1759 1.7689
C 0.3009 -0.8641 0.3742
H -0.2429 2.8074 -1.3252
H -2.8121 -0.3578 -1.0817
H -0.0542 0.9348 1.5387
O -2.1233 1.9412 0.1320
H 0.0137 1.2560 -2.0767
H 3.1881 -1.9046 1.1889
O -0.8669 -0.8081 -1.8361
H 2.4613 0.3817 2.4954
C -1.4893 1.3308 -0.7077
C 0.5904 0.1165 1.2680
C 2.2942 -1.3111 1.1436
C -1.7608 -0.1280 -0.9601
C -0.8787 -1.1760 -0.4389
O 1.3333 -1.7526 0.2927
H -1.3137 -2.1550 -0.2760

Structure: NC(=O)[C@H]1O[C@H]1c1ccco1